Computed geometry and vibrations (gas phase, Å, at the energy minimum)

**CS[C@@H]1CC[C@@H](S(C)(=O)=O)C1=O, C7H12O3S2**

Frequencies (harmonic, cm-1): 47, 65, 87, 113, 138, 168, 189, 191, 219, 254, 281, 303, 325, 357, 462, 492, 507, 606, 631, 645, 708, 742, 782, 798, 846, 880, 916, 975, 980, 985, 987, 1011, 1041, 1078, 1135, 1169, 1178, 1200, 1218, 1242, 1273, 1292, 1349, 1356, 1357, 1362, 1371, 1456, 1467, 1472, 1492, 1494, 1506, 1776, 3050, 3064, 3073, 3079, 3108, 3109, 3124, 3136, 3144, 3153, 3169, 3186
Zero-point energy: 498.7 kJ/mol
Entropy at 298.15 K (vibrations below 60 cm^-1 counted as 60): 475.2 J/(mol K)
Rotational constants (GHz): 1.576, 0.475, 0.417

24
C7H12O3S2
C -0.715 0.183 1.700
C 1.523 2.914 -1.360
H 1.178 -0.860 1.186
H 2.038 1.993 -1.620
S -0.593 -2.230 0.472
O -0.709 -2.905 1.731
H 0.787 -2.528 -1.412
C -1.543 1.059 0.745
H 0.897 3.236 -2.188
H 2.250 3.690 -1.134
H 1.459 -3.295 0.067
C 0.276 0.148 -0.529
C -0.593 1.379 -0.403
H -2.384 0.488 0.356
C 0.190 -0.646 0.780
H -1.922 1.957 1.230
O -1.772 -1.974 -0.308
S 0.536 2.704 0.131
O 0.946 -0.162 -1.485
H 0.073 -4.046 -0.773
C 0.566 -3.109 -0.522
H -0.088 0.799 2.342
H -1.335 -0.444 2.337
H -1.067 1.650 -1.344

**CS[C@@H]1CC[C@H](S(C)(=O)=O)C1=O, C7H12O3S2**

Frequencies (harmonic, cm-1): 26, 57, 69, 142, 154, 159, 174, 200, 215, 254, 276, 287, 325, 350, 463, 504, 518, 549, 599, 645, 719, 745, 776, 808, 865, 896, 931, 973, 978, 985, 990, 994, 1048, 1080, 1149, 1163, 1183, 1206, 1220, 1245, 1274, 1304, 1343, 1353, 1361, 1362, 1378, 1457, 1469, 1471, 1485, 1494, 1504, 1780, 3051, 3053, 3061, 3064, 3082, 3102, 3114, 3147, 3149, 3155, 3167, 3182
Zero-point energy: 498.1 kJ/mol
Entropy at 298.15 K (vibrations below 60 cm^-1 counted as 60): 476.3 J/(mol K)
Rotational constants (GHz): 1.188, 0.573, 0.519

24
C7H12O3S2
C -0.630 2.610 -1.468
H 1.578 -2.417 -0.374
H -1.527 -1.473 2.864
O -2.031 -0.706 -0.520
O -0.059 1.388 1.294
C 1.146 -1.444 -0.584
C -2.046 -0.945 2.069
H 0.716 -1.265 1.552
C 0.326 -0.913 0.594
H 0.509 -1.531 -1.463
H -1.377 2.190 -0.800
S 0.500 1.339 -2.056
H -0.089 3.413 -0.974
H 2.078 1.808 -0.279
O -1.361 -2.881 0.471
H 2.643 -0.394 -1.801
H -1.934 0.131 2.164
H -3.094 -1.235 2.043
C 1.455 0.960 -0.557
C 2.203 -0.349 -0.807
H 3.008 -0.446 -0.077
H -1.118 2.999 -2.358
C 0.481 0.609 0.547
S -1.379 -1.448 0.518

**CS[C@@H]1CC[C@@H]([SiH3])C1=O, C6H12OSSi**

Frequencies (harmonic, cm-1): 54, 82, 102, 129, 154, 166, 184, 243, 270, 323, 448, 540, 586, 614, 634, 688, 716, 743, 806, 852, 880, 916, 936, 962, 965, 977, 988, 1010, 1032, 1062, 1108, 1152, 1199, 1210, 1232, 1264, 1286, 1346, 1348, 1362, 1471, 1492, 1496, 1512, 1764, 2243, 2252, 2283, 3050, 3050, 3057, 3076, 3098, 3100, 3114, 3143, 3155
Zero-point energy: 436.2 kJ/mol
Entropy at 298.15 K (vibrations below 60 cm^-1 counted as 60): 432.1 J/(mol K)
Rotational constants (GHz): 2.282, 0.782, 0.647

21
C6H12OSSi
H -0.628 -2.057 -2.325
C -0.577 0.441 -0.342
H -2.026 1.669 2.662
O -1.479 1.166 -0.697
H 1.310 -1.225 -3.469
S 0.210 0.921 2.175
H -0.009 -2.238 0.319
C -0.503 -0.270 1.000
H 0.979 -1.727 1.688
H 1.139 0.996 -1.489
H 2.057 -1.574 -0.764
C -1.124 2.127 2.264
H -0.764 0.016 -3.551
C 1.511 -0.794 -0.234
Si 0.101 -0.833 -2.717
H -1.327 2.555 1.286
H 2.241 -0.178 0.290
H -1.481 -0.591 1.352
H -0.785 2.905 2.944
C 0.507 -1.388 0.768
C 0.646 0.080 -1.160

**CS[C@@H]1CC[C@H]([SiH3])C1=O, C6H12OSSi**

Frequencies (harmonic, cm-1): 48, 71, 98, 139, 146, 168, 180, 230, 275, 323, 441, 505, 578, 615, 630, 664, 721, 745, 808, 871, 895, 929, 935, 962, 964, 972, 979, 990, 1038, 1076, 1126, 1152, 1188, 1199, 1242, 1267, 1298, 1342, 1357, 1363, 1471, 1490, 1493, 1506, 1768, 2245, 2260, 2275, 3034, 3047, 3049, 3053, 3099, 3107, 3116, 3142, 3152
Zero-point energy: 435.6 kJ/mol
Entropy at 298.15 K (vibrations below 60 cm^-1 counted as 60): 434.2 J/(mol K)
Rotational constants (GHz): 1.586, 0.926, 0.798

21
C6H12OSSi
H -0.735 2.324 -1.520
H -2.505 -0.478 0.845
H 1.042 -1.594 3.299
H 0.644 -2.181 1.669
H 1.425 2.387 0.103
C -0.438 1.594 -0.771
H 2.381 -0.162 -0.079
C 0.355 -0.699 -0.659
S 0.921 0.214 1.804
H -0.943 1.854 0.161
H -3.496 0.479 -1.125
O 0.456 -1.898 -0.776
H -0.746 0.049 -2.280
C 1.083 1.580 -0.542
C 1.362 0.199 0.042
Si -2.469 -0.459 -0.630
H 2.316 -1.730 2.071
C 1.267 -1.498 2.240
C -0.783 0.155 -1.191
H -2.742 -1.805 -1.163
H 1.604 1.666 -1.498

**CS[C@@H]1CC[C@@H](c2cccs2)C1=O, C10H12OS2**

Frequencies (harmonic, cm-1): 24, 37, 81, 93, 125, 167, 184, 218, 244, 270, 322, 376, 457, 484, 550, 576, 608, 646, 660, 707, 712, 743, 763, 806, 826, 863, 871, 886, 916, 926, 975, 987, 1007, 1021, 1061, 1082, 1098, 1130, 1159, 1176, 1207, 1229, 1252, 1269, 1297, 1304, 1346, 1355, 1361, 1385, 1470, 1478, 1493, 1494, 1505, 1568, 1781, 3050, 3054, 3066, 3076, 3098, 3113, 3123, 3142, 3156, 3216, 3230, 3255
Zero-point energy: 521.6 kJ/mol
Entropy at 298.15 K (vibrations below 60 cm^-1 counted as 60): 471.3 J/(mol K)
Rotational constants (GHz): 1.628, 0.360, 0.315

25
C10H12OS2
H 1.189 -1.623 -1.239
C -0.776 -1.726 -0.204
H 0.994 0.521 -3.545
C 0.775 -0.496 -3.859
C 1.197 1.506 3.239
H 0.019 1.003 5.029
S -0.543 -1.209 -2.863
C 0.213 -1.143 -1.210
C 0.309 0.325 -0.825
H 0.413 -0.495 -4.885
O 1.153 1.098 -1.212
C 0.989 1.405 1.836
H 1.703 1.720 1.090
H 2.097 1.895 3.690
H -2.430 -0.454 -0.776
H -1.325 1.580 -0.185
S -1.125 0.497 2.938
C -0.230 0.874 1.512
H 1.674 -1.105 -3.795
H -0.243 -1.981 0.713
H -2.338 -0.717 0.962
C -0.832 0.663 0.141
H -1.272 -2.621 -0.573
C 0.132 1.050 3.959
C -1.745 -0.566 0.063

**C[Si](C)(C)[C@@H]1CC[C@H](Br)C1=O, C8H15BrOSi**

Frequencies (harmonic, cm-1): 31, 50, 107, 116, 140, 153, 168, 176, 181, 187, 198, 214, 249, 296, 325, 451, 482, 570, 615, 645, 671, 681, 700, 706, 729, 766, 796, 858, 863, 872, 873, 899, 932, 962, 1026, 1062, 1107, 1143, 1174, 1197, 1229, 1268, 1289, 1291, 1298, 1299, 1341, 1350, 1454, 1457, 1461, 1467, 1470, 1477, 1484, 1504, 1782, 3015, 3026, 3028, 3029, 3033, 3049, 3108, 3109, 3110, 3111, 3115, 3117, 3124, 3124, 3155
Zero-point energy: 559.5 kJ/mol
Entropy at 298.15 K (vibrations below 60 cm^-1 counted as 60): 499.5 J/(mol K)
Rotational constants (GHz): 1.121, 0.436, 0.427

26
C8H15BrOSi
C 0.316 -1.572 -0.839
H 2.396 0.794 -0.476
Si -0.039 1.236 -0.416
C -1.151 2.290 0.653
H 1.870 1.120 1.173
H -2.199 2.172 0.372
H -1.256 1.608 -2.539
H 0.384 1.032 -2.831
Br 2.390 -2.221 0.938
H -0.897 3.346 0.549
H -1.720 -0.827 1.691
C -0.220 1.694 -2.211
O 0.697 -1.568 -1.984
C 0.646 -2.669 0.176
H -1.325 -3.076 0.840
C 1.734 1.413 0.131
H 0.773 -3.639 -0.292
C -0.597 -0.561 -0.179
H 2.056 2.451 0.031
H 0.003 -0.555 1.916
H -0.172 -2.981 2.178
H 0.103 2.722 -2.384
H -1.557 -0.648 -0.702
C -0.737 -1.041 1.276
C -0.446 -2.548 1.219
H -1.055 2.029 1.708